A distorted molecule, computed positions (Å), relaxed positions (Å), forces (eV/Å, ±0.009) and work on the way back, half of force times distance (eV). Atoms in the order of the SMILES, hydrogens last

## F[C@H](Cc1ccc(C(F)(F)F)cc1)C1CC1

28
positions, relaxed positions, forces, work
F -1.454 1.824 -2.826 -1.541 1.892 -2.953 -4.721 3.727 -6.858 0.768
C -0.819 1.327 -1.898 -0.819 1.327 -1.898 3.661 -2.891 5.156 0.000
C -1.561 0.066 -1.476 -1.561 0.066 -1.476 0.284 -0.446 0.586 0.000
C -0.789 -0.727 -0.460 -0.789 -0.727 -0.460 -0.126 -0.092 -0.024 0.000
C -1.062 -0.610 0.903 -1.062 -0.610 0.903 0.038 -0.016 -0.011 0.000
C -0.318 -1.311 1.839 -0.318 -1.311 1.839 -0.005 -0.003 0.027 0.000
C 0.714 -2.144 1.417 0.714 -2.144 1.417 0.003 -0.001 0.005 0.000
C 1.507 -2.885 2.451 1.507 -2.885 2.451 -0.034 0.037 -0.050 0.000
F 2.187 -2.045 3.246 2.187 -2.045 3.246 0.015 0.007 0.018 0.000
F 0.716 -3.610 3.253 0.716 -3.610 3.253 -0.007 -0.018 0.024 0.000
F 2.397 -3.720 1.909 2.397 -3.720 1.909 0.021 -0.018 -0.001 0.000
C 0.998 -2.277 0.064 0.998 -2.277 0.064 0.013 0.000 0.004 0.000
C 0.244 -1.570 -0.866 0.244 -1.570 -0.866 0.006 0.003 0.042 0.000
C -0.668 2.339 -0.813 -0.668 2.339 -0.813 0.432 -0.108 0.679 0.000
C 0.571 2.305 0.038 0.571 2.305 0.038 -0.066 0.028 0.062 0.000
C 0.380 3.404 -0.965 0.380 3.404 -0.965 -0.029 0.009 -0.039 0.000
H 0.165 1.066 -2.297 0.165 1.066 -2.297 0.488 -0.306 0.435 0.000
H -2.534 0.356 -1.077 -2.534 0.356 -1.077 -0.001 0.032 -0.004 0.000
H -1.736 -0.534 -2.370 -1.736 -0.534 -2.370 0.023 0.017 -0.030 0.000
H -1.862 0.039 1.231 -1.862 0.039 1.231 -0.013 0.001 0.007 0.000
H -0.540 -1.219 2.893 -0.540 -1.219 2.893 0.008 0.001 -0.012 0.000
H 1.795 -2.930 -0.259 1.795 -2.930 -0.259 -0.011 0.006 0.000 0.000
H 0.460 -1.680 -1.920 0.460 -1.680 -1.920 -0.001 -0.001 -0.011 0.000
H -1.592 2.624 -0.328 -1.592 2.624 -0.328 -0.021 0.001 -0.012 0.000
H 0.464 2.539 1.085 0.464 2.539 1.085 0.036 0.034 0.027 0.000
H 1.303 1.540 -0.180 1.303 1.540 -0.180 -0.025 0.001 -0.009 0.000
H 0.980 3.377 -1.863 0.980 3.377 -1.863 0.020 0.008 -0.007 0.000
H 0.147 4.393 -0.602 0.147 4.393 -0.602 0.010 -0.011 -0.004 0.000

Sum of the work: 0.768 eV. Energy above the relaxed shape: 0.644 eV